Bond dissociation enthalpy by substituent, computed (isolated molecules, 298.15 K, ±0.02 eV):

substituent,molecule,product,bond dissociation enthalpy (eV)
methyl,CCC(=O)NCC(N)=O,CC[C]=O + [NH]CC(N)=O,4.156
H,CC(=O)NCC(N)=O,C[C]=O + [NH]CC(N)=O,4.162
tert-butyl,CC(C)(C)CC(=O)NCC(N)=O,CC(C)(C)C[C]=O + [NH]CC(N)=O,4.163
cyclopropyl,NC(=O)CNC(=O)CC1CC1,[NH]CC(N)=O + O=[C]CC1CC1,4.171
ethyl,CCCC(=O)NCC(N)=O,CCC[C]=O + [NH]CC(N)=O,4.185
4-cyanophenyl,N#Cc1ccc(CC(=O)NCC(N)=O)cc1,N#Cc1ccc(C[C]=O)cc1 + [NH]CC(N)=O,4.187
bromo,NC(=O)CNC(=O)CBr,[NH]CC(N)=O + O=[C]CBr,4.193
isopropyl,CC(C)CC(=O)NCC(N)=O,CC(C)C[C]=O + [NH]CC(N)=O,4.196
vinyl,C=CCC(=O)NCC(N)=O,C=CC[C]=O + [NH]CC(N)=O,4.211
trifluoromethyl,NC(=O)CNC(=O)CC(F)(F)F,[NH]CC(N)=O + O=[C]CC(F)(F)F,4.213
mercapto,NC(=O)CNC(=O)CS,[NH]CC(N)=O + O=[C]CS,4.225
acetoxy,CC(=O)OCC(=O)NCC(N)=O,CC(=O)OC[C]=O + [NH]CC(N)=O,4.231
amino,NCC(=O)NCC(N)=O,NC[C]=O + [NH]CC(N)=O,4.234
benzyl,NC(=O)CNC(=O)CCc1ccccc1,[NH]CC(N)=O + O=[C]CCc1ccccc1,4.234
chloro,NC(=O)CNC(=O)CCl,[NH]CC(N)=O + O=[C]CCl,4.241
methylthio,CSCC(=O)NCC(N)=O,CSC[C]=O + [NH]CC(N)=O,4.244
hydroxy,NC(=O)CNC(=O)CO,[NH]CC(N)=O + O=[C]CO,4.249
phenyl,NC(=O)CNC(=O)Cc1ccccc1,[NH]CC(N)=O + O=[C]Cc1ccccc1,4.249
dimethylamino,CN(C)CC(=O)NCC(N)=O,CN(C)C[C]=O + [NH]CC(N)=O,4.255
4-methylphenyl,Cc1ccc(CC(=O)NCC(N)=O)cc1,Cc1ccc(C[C]=O)cc1 + [NH]CC(N)=O,4.256
aminomethyl,NCCC(=O)NCC(N)=O,NCC[C]=O + [NH]CC(N)=O,4.271
methylperoxy,COOCC(=O)NCC(N)=O,COOC[C]=O + [NH]CC(N)=O,4.272
hydroxymethyl,NC(=O)CNC(=O)CCO,[NH]CC(N)=O + O=[C]CCO,4.274
nitro,NC(=O)CNC(=O)C[N+](=O)[O-],[NH]CC(N)=O + O=[C]C[N+](=O)[O-],4.276
nitrosooxy,NC(=O)CNC(=O)CON=O,[NH]CC(N)=O + O=[C]CON=O,4.277
formyl,NC(=O)CNC(=O)CC=O,[NH]CC(N)=O + O=[C]CC=O,4.278
acetyl,CC(=O)CC(=O)NCC(N)=O,CC(=O)C[C]=O + [NH]CC(N)=O,4.281
methoxy,COCC(=O)NCC(N)=O,COC[C]=O + [NH]CC(N)=O,4.285
carbamoyl,NC(=O)CNC(=O)CC(N)=O,[NH]CC(N)=O + NC(=O)C[C]=O,4.286
ethynyl,C#CCC(=O)NCC(N)=O,C#CC[C]=O + [NH]CC(N)=O,4.301
fluoro,NC(=O)CNC(=O)CF,[NH]CC(N)=O + O=[C]CF,4.306
phenoxy,NC(=O)CNC(=O)COc1ccccc1,[NH]CC(N)=O + O=[C]COc1ccccc1,4.306
cyano,N#CCC(=O)NCC(N)=O,N#CC[C]=O + [NH]CC(N)=O,4.307
acetamido,CC(=O)NCC(=O)NCC(N)=O,CC(=O)NC[C]=O + [NH]CC(N)=O,4.308
methoxycarbonyl,COC(=O)CC(=O)NCC(N)=O,COC(=O)C[C]=O + [NH]CC(N)=O,4.316
carboxy,NC(=O)CNC(=O)CC(=O)O,[NH]CC(N)=O + O=[C]CC(=O)O,4.317
methylsulfonyl,CS(=O)(=O)CC(=O)NCC(N)=O,CS(=O)(=O)C[C]=O + [NH]CC(N)=O,4.414

substituent,molecule,product,bond dissociation enthalpy (eV)
dimethylamino,CC(=O)OC(C)CN(C)C,C[C]=O + CC([O])CN(C)C,4.249
hydroxy,CC(=O)OC(C)CO,C[C]=O + CC([O])CO,4.335
amino,CC(=O)OC(C)CN,C[C]=O + CC([O])CN,4.346
fluoromethyl,CC(=O)OC(C)CCF,C[C]=O + CC([O])CCF,4.353
bromo,CC(=O)OC(C)CBr,C[C]=O + CC([O])CBr,4.362
propynyl,CC#CCC(C)OC(C)=O,CC#CCC(C)[O] + C[C]=O,4.363
mercapto,CC(=O)OC(C)CS,C[C]=O + CC([O])CS,4.364
ethynyl,C#CCC(C)OC(C)=O,C#CCC(C)[O] + C[C]=O,4.365
fluoro,CC(=O)OC(C)CF,C[C]=O + CC([O])CF,4.378
benzyl,CC(=O)OC(C)CCc1ccccc1,C[C]=O + CC([O])CCc1ccccc1,4.382
phenoxy,CC(=O)OC(C)COc1ccccc1,C[C]=O + CC([O])COc1ccccc1,4.384
nitro,CC(=O)OC(C)C[N+](=O)[O-],C[C]=O + CC([O])C[N+](=O)[O-],4.384
vinyl,C=CCC(C)OC(C)=O,C=CCC(C)[O] + C[C]=O,4.386
cyano,CC(=O)OC(C)CC#N,C[C]=O + CC([O])CC#N,4.387
ethyl,CCCC(C)OC(C)=O,CCCC(C)[O] + C[C]=O,4.388
H,CC(=O)OC(C)C,C[C]=O + CC(C)[O],4.389
trifluoromethyl,CC(=O)OC(C)CC(F)(F)F,C[C]=O + CC([O])CC(F)(F)F,4.391
4-methylphenyl,CC(=O)OC(C)Cc1ccc(C)cc1,C[C]=O + Cc1ccc(CC(C)[O])cc1,4.393
isopropenyl,C=C(C)CC(C)OC(C)=O,C=C(C)CC(C)[O] + C[C]=O,4.401
4-pyridyl,CC(=O)OC(C)Cc1ccncc1,C[C]=O + CC([O])Cc1ccncc1,4.402
4-cyanophenyl,CC(=O)OC(C)Cc1ccc(C#N)cc1,C[C]=O + CC([O])Cc1ccc(C#N)cc1,4.408
4-nitrophenyl,CC(=O)OC(C)Cc1ccc([N+](=O)[O-])cc1,C[C]=O + CC([O])Cc1ccc([N+](=O)[O-])cc1,4.412